Distorted molecules, computed positions (Å) and forces (meV/Å, ±9). Atoms in the order of the SMILES, hydrogens last

# Nc1nc(=O)[nH]cc1OC(F)(F)F

Energy above the relaxed shape: 7763 meV

atom	x (Å)	y (Å)	z (Å)	Fx (meV/Å)	Fy (meV/Å)	Fz (meV/Å)
N1	0.538	1.881	-0.960	-609	3716	11588
C2	0.489	0.628	-0.769	-1627	-6038	-5243
N3	0.511	-0.123	-1.860	1927	1825	-311
C4	0.436	-1.575	-1.965	173	10696	-1247
O5	0.365	-1.937	-3.059	325	-4246	-4766
N6	0.134	-1.984	-0.848	-1774	-5620	9429
C7	0.096	-1.276	0.646	560	3123	-15033
C8	0.058	0.002	0.404	3159	531	3662
O9	0.356	0.631	1.585	-4737	2833	1644
C10	-1.168	1.045	2.139	4886	-6550	-3111
F11	-1.756	-0.105	2.415	-1400	-840	-1580
F12	-1.739	1.703	1.239	-1331	1763	-508
F13	-0.851	1.428	3.229	923	5390	5728
H14	0.658	2.346	-1.713	1185	3144	-6439
H15	0.590	2.461	0.026	-165	-1666	-3684
H16	-0.076	-2.959	-1.012	-282	-733	1598
H17	-0.008	-1.916	1.264	-1213	-7327	8271

# CC#CCN(C=O)CC(C)(C)C

Energy above the relaxed shape: 2621 meV

atom	x (Å)	y (Å)	z (Å)	Fx (meV/Å)	Fy (meV/Å)	Fz (meV/Å)
C1	3.850	-2.029	-1.812	1303	4071	-843
C2	2.531	-1.418	-1.791	4498	-2107	-26
C3	1.460	-0.971	-1.742	-5213	2032	-498
C4	0.085	-0.469	-1.837	-1283	1773	1484
N5	-0.701	-0.720	-0.561	1669	506	-2150
C6	-1.506	-1.811	-0.525	4662	3480	-9312
O7	-2.006	-2.199	0.379	-5561	-4500	10128
C8	-0.140	-0.180	0.675	-442	-2174	-1079
C9	-0.813	1.047	1.097	-3173	1014	1989
C10	-0.154	1.408	2.417	-2249	5030	-867
C11	-0.756	2.207	0.083	-1382	-7995	-2324
C12	-2.374	0.767	1.437	1212	1895	-634
H13	4.631	-1.184	-1.544	-1361	-1892	-69
H14	3.894	-2.852	-1.195	379	-1657	1411
H15	4.122	-2.277	-2.819	3	-432	-495
H16	0.031	0.669	-1.961	528	-1578	-19
H17	-0.512	-0.862	-2.671	467	-231	250
H18	-1.653	-2.274	-1.521	172	195	-325
H19	0.912	-0.018	0.480	419	66	190
H20	-0.268	-1.001	1.421	230	794	-259
H21	-0.730	2.416	2.781	1430	-2264	-492
H22	0.833	1.721	2.216	1402	262	73
H23	-0.195	0.734	3.195	-214	-1728	1351
H24	-1.156	3.020	0.337	-3109	6459	2840
H25	0.185	2.338	-0.187	4390	862	-1304
H26	-1.335	1.937	-0.862	727	-45	1101
H27	-2.492	0.001	2.165	26	-516	740
H28	-2.893	1.725	1.773	827	-1189	-336
H29	-2.859	0.427	0.543	-358	-130	-522

# COCCC(N)N

Energy above the relaxed shape: 2050 meV

atom	x (Å)	y (Å)	z (Å)	Fx (meV/Å)	Fy (meV/Å)	Fz (meV/Å)
C1	0.769	-2.451	-0.372	88	-10	-5
O2	0.123	-1.207	-0.499	-149	390	-61
C3	1.058	-0.142	-0.575	1634	-1771	1965
C4	0.471	1.162	-0.457	-4851	458	-8715
C5	-0.738	1.451	0.312	-82	91	2157
N6	-1.987	0.809	-0.081	446	-98	-321
N7	-0.206	1.123	1.634	-707	187	1441
H8	1.427	-2.641	-1.226	-18	0	19
H9	0.001	-3.219	-0.336	-2	32	-13
H10	1.367	-2.494	0.545	-16	9	-26
H11	1.735	-0.309	-1.419	-189	426	-21
H12	1.661	-0.123	0.340	657	-1101	194
H13	1.078	1.961	-0.712	1548	1388	554
H14	-0.150	1.203	-1.729	1426	81	2736
H15	-0.929	2.525	0.322	128	-44	-130
H16	-1.838	-0.189	-0.164	-14	-8	-39
H17	-2.696	0.960	0.626	122	73	13
H18	-0.836	1.458	2.350	2	-96	251
H19	-0.167	0.115	1.735	-22	-8	0